Proton affinities, computed (gas phase, 298.15 K, ±0.6 kcal/mol):

C=CC(NC=Cc1ccc([N+](=O)[O-])cc1)C1CC1

ion formed	atom	proton affinity (kcal/mol)
C=CC([NH2+]C=Cc1ccc([N+](=O)[O-])cc1)C1CC1	N	215.6

CC(C)(C)c1cccc(S(=O)(=O)NCC(=O)O)c1

ion formed	atom	proton affinity (kcal/mol)
CC(C)(C)c1cccc(S(=O)(=[OH+])NCC(=O)O)c1	O	205.5
CC(C)(C)c1cccc(S(=O)(=O)NCC(O)=[OH+])c1	O	205.1

CNc1cccc(C(=O)O)c1

ion formed	atom	proton affinity (kcal/mol)
C[NH2+]c1cccc(C(=O)O)c1	N	214.7
CNc1cccc(C(O)=[OH+])c1	O	203.3

CS(=O)(=O)C1CC1=O

ion formed	atom	proton affinity (kcal/mol)
CS(=O)(=[OH+])C1CC1=O	O	189.1
CS(=O)(=O)C1CC1=[OH+]	O	179.9